# Acidities (computed, gas phase, 298.15 K, from a machine-learned potential, ±2 kJ/mol)

## C#CC1NC(=O)NC1=O

ion formed	atom	deprotonation enthalpy (kJ/mol)
C#CC1NC(=O)[N-]C1=O	N	1406.4
C#C[c-]1[nH]c(=O)[nH]c1=O	C	1425.9
C#CC1[N-]C(=O)NC1=O	N	1431.5
[C-]#CC1NC(=O)NC1=O	C	1513.8

## C=C(C)C1NC(=O)NC1=O

ion formed	atom	deprotonation enthalpy (kJ/mol)
C=C(C)C1NC(=O)[N-]C1=O	N	1421.4
C=C(C)[c-]1[nH]c(=O)[nH]c1=O	C	1440.7
C=C(C)C1[N-]C(=O)NC1=O	N	1444.4